Deprotonation enthalpies (calculated, gas phase, 298.15 K, ±0.02 eV)

**COC(=O)c1ncccc1C(N)=O**

ion formed,atom,deprotonation enthalpy (eV)
COC(=O)c1ncccc1C([NH-])=O,N,15.041

**COC(=O)c1ncccc1CO**

ion formed,atom,deprotonation enthalpy (eV)
COC(=O)c1ncccc1C[O-],O,15.872

**COC(=O)c1ncccc1N**

ion formed,atom,deprotonation enthalpy (eV)
COC(=O)c1ncccc1[NH-],N,15.426

**COC(=O)c1ncccc1S(C)(=O)=O**

ion formed,atom,deprotonation enthalpy (eV)
[CH2-]S(=O)(=O)c1cccnc1C(=O)OC,C,15.485